# Deprotonation enthalpies, computed (gas phase, 298.15 K, machine-learned potential, ±2 kJ/mol)

## CC(C)(C)OC1COCSC2CNOC12

ion formed,atom,deprotonation enthalpy (kJ/mol)
CC(C)(C)OC1COCSC2C[N-]OC12,N,1566.3

## CC(=O)CNC[N+](=O)[O-]

ion formed,atom,deprotonation enthalpy (kJ/mol)
CC(=O)CN[CH-][N+](=O)[O-],C,1474.3
CC(=O)[CH-]NC[N+](=O)[O-],C,1485.3
[CH2-]C(=O)CNC[N+](=O)[O-],C,1491.9

## COCOc1cccc(NC(C)=O)c1

ion formed,atom,deprotonation enthalpy (kJ/mol)
COCOc1cccc([N-]C(C)=O)c1,N,1452.9
[CH2-]C(=O)Nc1cccc(OCOC)c1,C,1530.6

## COC(=O)CC(=O)N(C)CC(C)C

ion formed,atom,deprotonation enthalpy (kJ/mol)
COC(=O)[CH-]C(=O)N(C)CC(C)C,C,1466.8

## CC(C)(C)Cc1cccc(CC(=O)O)c1

ion formed,atom,deprotonation enthalpy (kJ/mol)
CC(C)(C)Cc1cccc(CC(=O)[O-])c1,O,1420.5
CC(C)(C)Cc1cccc([CH-]C(=O)O)c1,C,1461.3

## CP(C)NCn1nccc1CC1CCCCCC2(C)CCCNC12

ion formed,atom,deprotonation enthalpy (kJ/mol)
CP(C)[N-]Cn1nccc1CC1CCCCCC2(C)CCCNC12,N,1496.0
CP(C)NCn1nccc1CC1CCCCCC2(C)CCC[N-]C12,N,1559.2

## C#CC1CCCC(CC)N1

ion formed,atom,deprotonation enthalpy (kJ/mol)
[C-]#CC1CCCC(CC)N1,C,1570.5
C#CC1CCCC(CC)[N-]1,N,1597.6

## CC(=O)NCC(=O)C(C)=O

ion formed,atom,deprotonation enthalpy (kJ/mol)
CC(=O)N[CH-]C(=O)C(C)=O,C,1418.6
[CH2-]C(=O)C(=O)CNC(C)=O,C,1436.0
CC(=O)[N-]CC(=O)C(C)=O,N,1444.5
[CH2-]C(=O)NCC(=O)C(C)=O,C,1509.5

## COC1=CCCS1(=O)=O

ion formed,atom,deprotonation enthalpy (kJ/mol)
COC1=CC[CH-]S1(=O)=O,C,1545.8

## NCc1ncn[nH]1

ion formed,atom,deprotonation enthalpy (kJ/mol)
NCc1ncn[n-]1,N,1435.6
[NH-]Cc1ncn[nH]1,N,1577.0